Effects of one substituent (computed, gas phase, 298.15 K, ±0.5 kcal/mol):

**Bond dissociation enthalpy**

substituent: molecule | product | bond dissociation enthalpy (kcal/mol)
tert-butyl: CC(C)(C)c1ccc(C(F)(F)F)cc1 | CC(C)(C)c1[c]cc(C(F)(F)F)cc1 + [H] | 111.9
2-hydroxyethyl: OCCc1ccc(C(F)(F)F)cc1 | OCCc1[c]cc(C(F)(F)F)cc1 + [H] | 113.1
cyclobutyl: (4-(trifluoromethyl)phenyl)cyclobutane, FC(F)(F)c1ccc(C2CCC2)cc1 | FC(F)(F)c1c[c]c(C2CCC2)cc1 + [H] | 113.2
chloromethyl: FC(F)(F)c1ccc(CCl)cc1 | FC(F)(F)c1c[c]c(CCl)cc1 + [H] | 113.8
methoxycarbonyl: COC(=O)c1ccc(C(F)(F)F)cc1 | COC(=O)c1[c]cc(C(F)(F)F)cc1 + [H] | 114.3

substituent: molecule, product, bond dissociation enthalpy (kcal/mol)
dimethylamino: CN(C)c1csc(O)n1, CN(C)c1[c]sc(O)n1 + [H], 109.2
methoxy: COc1csc(O)n1, COc1[c]sc(O)n1 + [H], 118.7
cyano: N#Cc1csc(O)n1, N#Cc1[c]sc(O)n1 + [H], 120.2
trifluoromethyl: Oc1nc(C(F)(F)F)cs1, Oc1nc(C(F)(F)F)[c]s1 + [H], 120.3
carboxy: O=C(O)c1csc(O)n1, O=C(O)c1[c]sc(O)n1 + [H], 120.6

**Proton affinity**

substituent: molecule, product, proton affinity (kcal/mol)
cyano: N#Cc1cc(Br)n[nH]1, N#Cc1cc(Br)[nH+][nH]1, 195.9
trifluoromethoxy: FC(F)(F)Oc1cc(Br)n[nH]1, FC(F)(F)Oc1cc(Br)[nH+][nH]1, 205.9
fluoromethyl: FCc1cc(Br)n[nH]1, FCc1cc(Br)[nH+][nH]1, 210.7
phenyl: Brc1cc(-c2ccccc2)[nH]n1, Brc1cc(-c2ccccc2)[nH][nH+]1, 215.8
tert-butyl: CC(C)(C)c1cc(Br)n[nH]1, CC(C)(C)c1cc(Br)[nH+][nH]1, 217.4